**Conformers, calculated (gas phase, atoms numbered as in the SMILES, hydrogens last, ±0.1 kcal/mol)**

**C=C/C=C(\C(=O)C(C)(C)C)N(C)C**

| conformer | shape | energy above the lowest (kcal/mol) |
| --- | --- | --- |
| 1 | C1-C2-C3-C4 -176°; C3-C4-C5-O6 -75°; C4-C5-C7-C8 -28°; C3-C4-N11-C12 -2° | 0.00 |
| 2 | C1-C2-C3-C4 -177°; C3-C4-C5-O6 -71°; C4-C5-C7-C8 19°; C3-C4-N11-C12 4° | 0.67 |
| 3 | C1-C2-C3-C4 42°; C3-C4-C5-O6 -90°; C4-C5-C7-C8 -23°; C3-C4-N11-C12 1° | 3.38 |

**C=C/C=C(/C(=O)C(C)(C)C)P(C)C**

| conformer | shape | energy above the lowest (kcal/mol) |
| --- | --- | --- |
| 1 | C1-C2-C3-C4 -176°; C3-C4-C5-O6 -116°; C4-C5-C7-C8 20°; C3-C4-P11-C12 -156° | 0.00 |
| 2 | C1-C2-C3-C4 -175°; C3-C4-C5-O6 111°; C4-C5-C7-C8 87°; C3-C4-P11-C12 177° | 1.30 |
| 3 | C1-C2-C3-C4 174°; C3-C4-C5-O6 -115°; C4-C5-C7-C8 -96°; C3-C4-P11-C12 -74° | 1.38 |

**C=C/C=C(\C(=O)C(C)(C)C)P(C)C**

| conformer | shape | energy above the lowest (kcal/mol) |
| --- | --- | --- |
| 1 | C1-C2-C3-C4 177°; C3-C4-C5-O6 81°; C4-C5-C7-C8 24°; C3-C4-P11-C12 -123° | 0.00 |
| 2 | C1-C2-C3-C4 -177°; C3-C4-C5-O6 -106°; C4-C5-C7-C8 -125°; C3-C4-P11-C12 -154° | 0.95 |
| 3 | C1-C2-C3-C4 -178°; C3-C4-C5-O6 -77°; C4-C5-C7-C8 -86°; C3-C4-P11-C12 41° | 1.27 |
| 4 | C1-C2-C3-C4 -178°; C3-C4-C5-O6 -112°; C4-C5-C7-C8 -3°; C3-C4-P11-C12 -34° | 3.01 |

**C=C/C=C(\C(=O)C(C)(C)C)[N+](=O)[O-]**

| conformer | shape | energy above the lowest (kcal/mol) |
| --- | --- | --- |
| 1 | C1-C2-C3-C4 -178°; C3-C4-C5-O6 -63°; C4-C5-C7-C8 5°; C3-C4-N11-O12 -11° | 0.00 |
| 2 | C1-C2-C3-C4 39°; C3-C4-C5-O6 -75°; C4-C5-C7-C8 -115°; C3-C4-N11-O12 177° | 3.10 |

**C=C/C=C(/C(=O)C(C)=O)C(C)(C)C**

| conformer | shape | energy above the lowest (kcal/mol) |
| --- | --- | --- |
| 1 | C1-C2-C3-C4 -179°; C3-C4-C5-O6 -153°; C4-C5-C7-C8 -140°; C3-C4-C10-C11 -16° | 0.00 |
| 2 | C1-C2-C3-C4 178°; C3-C4-C5-O6 -134°; C4-C5-C7-C8 -159°; C3-C4-C10-C11 -51° | 0.27 |
| 3 | C1-C2-C3-C4 -179°; C3-C4-C5-O6 -50°; C4-C5-C7-C8 157°; C3-C4-C10-C11 55° | 0.32 |
| 4 | C1-C2-C3-C4 -178°; C3-C4-C5-O6 135°; C4-C5-C7-C8 -128°; C3-C4-C10-C11 168° | 1.80 |

**C=C/C=C(\C(=O)C(C)=O)N(C)C**

| conformer | shape | energy above the lowest (kcal/mol) |
| --- | --- | --- |
| 1 | C1-C2-C3-C4 -180°; C3-C4-C5-O6 -37°; C4-C5-C7-C8 -75°; C3-C4-N10-C11 126° | 0.00 |
| 2 | C1-C2-C3-C4 -179°; C3-C4-C5-O6 -48°; C4-C5-C7-C8 145°; C3-C4-N10-C11 -4° | 0.61 |
| 3 | C1-C2-C3-C4 41°; C3-C4-C5-O6 -136°; C4-C5-C7-C8 -154°; C3-C4-N10-C11 -137° | 0.88 |